Conformers (calculated, gas phase, atoms numbered as in the SMILES, hydrogens last, ±0.004 eV):

**NC[C@H]1CCCC[C@H](B(O)OC(N)=O)C1**

| conformer | shape | relative energy (eV) |
| --- | --- | --- |
| 1 | H16-N1-C2-C3 -60°; N1-C2-C3-C4 68°; C7-C8-B9-O10 -62°; C8-B9-O10-H30 179°; C8-B9-O11-C12 -179°; hydrogen bond O10-H···O14 1.83 Å | 0.000 |
| 2 | H16-N1-C2-C3 69°; N1-C2-C3-C4 176°; C7-C8-B9-O10 -58°; C8-B9-O10-H30 -180°; C8-B9-O11-C12 179°; hydrogen bond O10-H···O14 1.83 Å | 0.011 |
| 3 | H16-N1-C2-C3 -73°; N1-C2-C3-C4 170°; C7-C8-B9-O10 -9°; C8-B9-O10-H30 2°; C8-B9-O11-C12 -20° | 0.119 |
| 4 | H16-N1-C2-C3 -66°; N1-C2-C3-C4 169°; C7-C8-B9-O10 -81°; C8-B9-O10-H30 178°; C8-B9-O11-C12 -14° | 0.175 |
| 5 | H16-N1-C2-C3 -71°; N1-C2-C3-C4 57°; C7-C8-B9-O10 -92°; C8-B9-O10-H30 -3°; C8-B9-O11-C12 -6° | 0.203 |

**C=C[C@H](N/C=C/c1ccc(N)cc1)C(F)(F)F**

| conformer | shape | relative energy (eV) |
| --- | --- | --- |
| 1 | C1-C2-C3-N4 -3°; C2-C3-N4-C5 79°; C3-N4-C5-C6 4°; C5-C6-C7-C8 -23°; C9-C10-N11-H27 157° | 0.000 |
| 2 | C1-C2-C3-N4 -13°; C2-C3-N4-C5 161°; C3-N4-C5-C6 153°; C5-C6-C7-C8 19°; C9-C10-N11-H27 156° | 0.014 |
| 3 | C1-C2-C3-N4 -111°; C2-C3-N4-C5 75°; C3-N4-C5-C6 -140°; C5-C6-C7-C8 20°; C9-C10-N11-H27 -157° | 0.042 |
| 4 | C1-C2-C3-N4 -18°; C2-C3-N4-C5 -67°; C3-N4-C5-C6 -146°; C5-C6-C7-C8 -164°; C9-C10-N11-H27 -156° | 0.044 |